# Geometry (computed, gas phase, Å, at the energy minimum)

34
C11H10ClFN7O2PS
C 2.31 -2.53 3.44
O -0.34 0.83 -1.55
Cl -6.39 0.23 -0.85
C 0.19 -0.41 1.15
H 2.34 0.78 -2.25
C 2.20 1.64 -1.59
C 0.20 -2.87 1.98
N -3.77 0.45 -0.49
C -2.66 0.64 -1.15
N 3.43 -2.14 4.14
N 2.68 -0.45 3.03
P 0.49 2.28 -1.69
N 1.76 -3.74 3.43
C -1.30 0.71 -0.52
C 1.83 -1.43 2.72
H -1.89 -0.78 0.92
H -0.62 2.74 -3.80
C 0.39 2.45 -3.50
H 1.08 3.23 -3.82
H 0.66 1.52 -4.00
N 3.64 -0.91 3.89
O 0.79 0.65 1.27
H 2.89 2.43 -1.89
C -1.03 -0.55 0.28
H -0.91 -1.40 -0.39
H -1.27 1.59 0.13
C -4.79 0.44 -1.40
C 0.70 -1.57 1.92
S -2.91 0.78 -2.83
N -4.54 0.60 -2.68
N 0.68 -3.90 2.68
H 2.42 1.35 -0.56
F -0.89 -3.18 1.29
H 2.66 0.51 2.72

Structure: CP(C)O[C@H](CC(=O)c1c(F)nnc2nn[nH]c12)c1nc(Cl)ns1